Conformers (computed, isolated molecules, atoms numbered as in the SMILES, hydrogens last, machine-learned potential, ±0.4 kJ/mol):

CC(=O)N[C@@H]1CC[C@@H](Cc2ccccn2)[C@H](NN)[C@H](O)C1:

conformer: shape, relative energy (kJ/mol)
- 1: C1-C2-N4-C5 174°; C2-N4-C5-C6 -88°; C7-C8-C9-C10 -113°; C8-C9-C10-C11 107°; C8-C16-N17-N18 152°; hydrogen bond N4-H···O20 2.20 Å; hydrogen bond N17-H···N15 2.18 Å, 0.0
- 2: C1-C2-N4-C5 176°; C2-N4-C5-C6 -95°; C7-C8-C9-C10 81°; C8-C9-C10-C11 109°; C8-C16-N17-N18 151°; hydrogen bond N4-H···O20 2.22 Å, 7.3
- 3: C1-C2-N4-C5 -176°; C2-N4-C5-C6 -79°; C7-C8-C9-C10 75°; C8-C9-C10-C11 -88°; C8-C16-N17-N18 -47°, 10.4
- 4: C1-C2-N4-C5 -178°; C2-N4-C5-C6 75°; C7-C8-C9-C10 -78°; C8-C9-C10-C11 111°; C8-C16-N17-N18 -60°; hydrogen bond N18-H···O20 2.12 Å; hydrogen bond O20-H···O3 1.77 Å, 12.9
- 5: C1-C2-N4-C5 178°; C2-N4-C5-C6 63°; C7-C8-C9-C10 -173°; C8-C9-C10-C11 -150°; C8-C16-N17-N18 169°, 16.1

CC(=O)N[C@@H]1CC[C@@](F)(C#Cc2cccnc2)C[C@@]1(N)C(F)F:

- 1: C1-C2-N4-C5 175°; C2-N4-C5-C6 -79°; C18-C19-N20-H39 -49°; C18-C19-C21-F22 -60°; N4 on C5 equatorial; F9 on C8 axial; C10 on C8 equatorial; N20 on C19 axial; C21 on C19 equatorial, 0.0
- 2: C1-C2-N4-C5 -178°; C2-N4-C5-C6 -87°; C18-C19-N20-H39 -40°; C18-C19-C21-F22 -55°; N4 on C5 equatorial; F9 on C8 axial; C10 on C8 equatorial; N20 on C19 axial; C21 on C19 equatorial, 9.9
- 3: C1-C2-N4-C5 -7°; C2-N4-C5-C6 -91°; C18-C19-N20-H39 -46°; C18-C19-C21-F22 59°; N4 on C5 equatorial; F9 on C8 axial; C10 on C8 equatorial; N20 on C19 axial; C21 on C19 equatorial, 14.4
- 4: C1-C2-N4-C5 -170°; C2-N4-C5-C6 -75°; C18-C19-N20-H39 -172°; C18-C19-C21-F22 -171°; N4 on C5 equatorial; F9 on C8 axial; C10 on C8 equatorial; N20 on C19 axial; C21 on C19 equatorial, 14.8
- 5: C1-C2-N4-C5 -179°; C2-N4-C5-C6 -83°; C18-C19-N20-H39 -35°; C18-C19-C21-F22 -170°; N4 on C5 equatorial; F9 on C8 axial; C10 on C8 equatorial; N20 on C19 axial; C21 on C19 equatorial, 15.8

CC(=O)N[C@@H]1CC[C@@](F)(C#Cc2cccnc2)C[C@]1(N)C(F)F:

- 1: C1-C2-N4-C5 177°; C2-N4-C5-C6 -80°; C18-C19-N20-H39 -68°; C18-C19-C21-F22 175°; N4 on C5 equatorial; F9 on C8 axial; C10 on C8 equatorial; N20 on C19 equatorial; C21 on C19 axial, 0.0
- 2: C1-C2-N4-C5 -167°; C2-N4-C5-C6 -140°; C18-C19-N20-H39 -49°; C18-C19-C21-F22 68°; N4 on C5 equatorial; F9 on C8 axial; C10 on C8 equatorial; N20 on C19 equatorial; C21 on C19 axial, 7.4
- 3: C1-C2-N4-C5 -179°; C2-N4-C5-C6 -144°; C18-C19-N20-H39 -61°; C18-C19-C21-F22 68°; N4 on C5 axial; F9 on C8 equatorial; C10 on C8 axial; N20 on C19 axial; C21 on C19 equatorial, 9.2
- 4: C1-C2-N4-C5 174°; C2-N4-C5-C6 -101°; C18-C19-N20-H39 -170°; C18-C19-C21-F22 179°; N4 on C5 axial; F9 on C8 equatorial; C10 on C8 axial; N20 on C19 axial; C21 on C19 equatorial, 11.3
- 5: C1-C2-N4-C5 176°; C2-N4-C5-C6 46°; C18-C19-N20-H39 -167°; C18-C19-C21-F22 162°; N4 on C5 equatorial; F9 on C8 axial; C10 on C8 equatorial; N20 on C19 equatorial; C21 on C19 axial, 12.5

CC(=O)N[C@@H]1CC[C@](F)(C#Cc2cccnc2)C[C@@]1(N)C(F)F:

- 1: C1-C2-N4-C5 -167°; C2-N4-C5-C6 -74°; C18-C19-N20-H39 173°; C18-C19-C21-F22 -58°; N4 on C5 axial; F9 on C8 axial; C10 on C8 equatorial; N20 on C19 equatorial; C21 on C19 axial, 0.0
- 2: C1-C2-N4-C5 -174°; C2-N4-C5-C6 -139°; C18-C19-N20-H39 148°; C18-C19-C21-F22 -166°; N4 on C5 equatorial; F9 on C8 equatorial; C10 on C8 axial; N20 on C19 axial; C21 on C19 equatorial, 3.2
- 3: C1-C2-N4-C5 -10°; C2-N4-C5-C6 -111°; C18-C19-N20-H39 159°; C18-C19-C21-F22 -57°; N4 on C5 equatorial; F9 on C8 equatorial; C10 on C8 axial; N20 on C19 axial; C21 on C19 equatorial, 16.2
- 4: C1-C2-N4-C5 176°; C2-N4-C5-C6 -143°; C18-C19-N20-H39 173°; C18-C19-C21-F22 -166°, 18.9

CC(=O)N[C@@H]1CC[C@H](F)[C@H]1S(N)(=O)=O:

- 1: C1-C2-N4-C5 178°; C2-N4-C5-C6 -147°; C8-C10-S11-N12 -177°; C10-S11-N12-H26 -52°; hydrogen bond N12-H···O3 1.93 Å, 0.0
- 2: C1-C2-N4-C5 -168°; C2-N4-C5-C6 -146°; C8-C10-S11-N12 76°; C10-S11-N12-H26 87°; hydrogen bond N12-H···O3 2.04 Å, 7.1
- 3: C1-C2-N4-C5 179°; C2-N4-C5-C6 -167°; C8-C10-S11-N12 -167°; C10-S11-N12-H26 83°; hydrogen bond N12-H···O3 2.07 Å, 11.9
- 4: C1-C2-N4-C5 171°; C2-N4-C5-C6 61°; C8-C10-S11-N12 -68°; C10-S11-N12-H26 -69°, 13.0
- 5: C1-C2-N4-C5 171°; C2-N4-C5-C6 66°; C8-C10-S11-N12 -67°; C10-S11-N12-H26 126°, 17.2

CC(=O)N[C@@H]1CC[C@@H](/N=C/[C@H]2CC[C@@H]3SCCC[C@@H]32)O1:

- 1: C1-C2-N4-C5 -171°; C2-N4-C5-C6 -160°; C7-C8-N9-C10 120°; N9-C10-C11-C12 128°; C13 on C14 equatorial; C11 on C19 axial, 0.0
- 2: C1-C2-N4-C5 -168°; C2-N4-C5-C6 -149°; C7-C8-N9-C10 116°; N9-C10-C11-C12 -13°; C13 on C14 axial; C11 on C19 equatorial, 2.2
- 3: C1-C2-N4-C5 -174°; C2-N4-C5-C6 -80°; C7-C8-N9-C10 117°; N9-C10-C11-C12 -116°; C13 on C14 axial; C11 on C19 equatorial, 3.7
- 4: C1-C2-N4-C5 -169°; C2-N4-C5-C6 -83°; C7-C8-N9-C10 113°; N9-C10-C11-C12 114°; C13 on C14 axial; C11 on C19 equatorial, 5.8